Ladder of single atoms of C and O, C9O8, computed

Start (Å):
C 0.07 -0.03 0.05
C -0.10 1.28 -0.02
C -0.05 2.50 -0.06
C -0.06 3.59 0.06
C -0.02 4.88 0.06
C 0.07 6.12 -0.04
C -0.06 7.44 0.03
O 2.59 -0.03 0.02
O 2.54 1.15 0.00
O 2.66 2.44 -0.05
O 2.56 3.71 0.03
O 2.56 4.92 -0.07
O 2.63 6.11 -0.02
O 2.65 7.43 -0.01
C 1.24 1.38 0.14
O 1.29 3.85 -0.02
C 1.28 6.39 -0.06

Relaxed: C9O5 and O3
Energy released: 5248 kJ/mol, ±2%

Relaxed positions (Å):
C -0.26 0.65 -0.97
C 0.20 1.73 -0.44
C 1.03 2.18 0.58
C 1.31 3.59 0.88
C 0.67 4.53 0.01
C 0.19 5.43 -0.70
C -0.63 6.15 -1.84
O -0.77 -0.22 -1.57
O 2.14 0.44 1.99
O 4.50 2.40 1.15
O 4.78 3.47 0.54
O 4.05 3.77 -0.45
O 0.63 7.91 -0.36
O 0.24 9.05 -0.94
C 1.66 1.26 1.37
O 2.04 3.96 1.78
C 0.07 6.86 -0.99

Heated to 2200 K, 1.5 ps at each temperature: C8O3, CO2, O2 (oxygen) and O

---

Spider of single atoms of O and Si, Si20O19

Start (Å):
Si (2.07, 0.07, -0.04); O (1.09, 1.37, 0.01); O (-0.46, 1.62, 0.01); O (-1.55, 0.74, 0.16); Si (-1.60, -0.69, 0.05); Si (-0.29, -1.74, 0.02); Si (1.10, -1.44, 0.10); O (3.13, 1.25, 0.93); O (4.50, 1.93, 1.36); Si (5.58, 2.46, 0.10); Si (6.68, 2.78, -1.18); Si (1.36, 3.14, 0.86); Si (1.88, 4.65, 1.44); O (2.29, 5.78, 0.11); O (2.79, 6.74, -1.24); Si (-1.39, 3.05, 0.83); O (-1.86, 4.62, 1.34); O (-2.40, 5.69, 0.11); Si (-2.81, 6.71, -1.23); Si (-3.15, 1.19, 0.88); O (-4.64, 1.91, 1.48); O (-5.67, 2.25, 0.23); O (-6.71, 2.75, -1.24); O (-3.25, -1.39, 0.78); Si (-4.51, -1.88, 1.38); Si (-5.68, -2.55, 0.14); Si (-6.69, -2.77, -1.18); Si (-1.24, -3.25, 0.85); Si (-1.84, -4.60, 1.52); O (-2.24, -5.64, 0.11); O (-2.73, -6.75, -1.11); O (1.34, -3.15, 0.87); Si (1.96, -4.51, 1.44); Si (2.38, -5.67, 0.10); O (2.81, -6.70, -1.25); O (3.17, -1.23, 0.77); Si (4.61, -1.87, 1.41); O (5.59, -2.36, 0.16); Si (6.68, -2.75, -1.23)

Relaxed: Si20O17 and O2
Energy released: 10956 kJ/mol, ±2%

Relaxed positions (Å):
Si 2.50 0.61 0.57
O 2.44 2.24 0.57
O -0.18 2.59 0.42
O -2.92 0.92 0.88
Si -2.43 -0.54 0.42
Si -1.11 -0.85 -1.35
Si 0.92 -0.75 -0.10
O 1.25 -0.08 1.42
O 6.37 -0.28 2.11
Si 7.91 0.08 1.65
Si 9.21 -0.06 -0.15
Si 1.28 3.36 0.58
Si 0.51 5.54 1.37
O 0.87 5.52 -0.62
O 1.42 4.15 -1.03
Si -1.41 3.66 0.24
O -1.07 4.91 1.22
O -1.34 4.19 -1.30
Si -0.08 4.91 -2.09
Si -3.35 2.48 0.70
O -4.76 3.00 0.80
O -6.48 3.16 -1.79
O -6.96 3.27 -2.89
O -3.42 -1.59 1.13
Si -3.68 -3.21 1.43
Si -3.52 -4.08 3.66
Si -5.48 -4.01 2.60
Si -1.90 -4.37 0.48
Si -2.13 -5.99 3.05
O -1.52 -5.51 1.60
O -2.11 -5.12 -1.00
O 1.11 -2.40 -0.11
Si -0.37 -2.97 -0.59
Si -0.86 -4.76 -2.03
O -0.53 -5.45 -3.33
O 3.98 0.26 1.10
Si 5.11 -0.90 1.25
O 5.76 -1.22 -0.23
Si 7.27 -0.92 -0.82

---

Stick-man of single atoms of C and F, C10F8

Start (Å):
C (1.30, 0.06, -0.07); C (0.54, 1.05, -0.09); C (-0.59, 1.08, 0.02); C (-1.28, -0.05, 0.08); C (-0.63, -1.14, -0.02); C (0.69, -1.04, 0.02); F (0.01, -3.79, 0.06); F (0.00, -5.08, -0.06); C (-3.02, -0.11, -0.06); C (-2.02, -0.93, 0.03); C (1.91, -1.05, 0.07); C (2.95, -0.33, 0.03); F (-2.21, -8.49, 0.04); F (-1.52, -7.50, -0.03); F (-0.91, -6.55, -0.02); F (0.99, -6.58, 0.01); F (1.49, -7.44, 0.08); F (2.07, -8.54, -0.04)

Relaxed: C10, 3 F2 and 2 F
Energy released: 42.5 eV, ±2%

---

Stick-man of single atoms of H, Na and O, Na12H4O3

Start (Å):
Na 1.64 0.01 0.05
Na 0.90 1.70 -0.08
Na -0.83 1.58 0.02
Na -1.67 0.00 0.10
Na -0.83 -1.46 0.13
Na 0.96 -1.54 -0.10
O 0.06 -3.53 -0.00
O 0.12 -5.33 0.04
O 0.03 -7.10 -0.09
H -4.13 -3.08 -0.03
H -2.43 -3.31 -0.02
H 2.51 -3.20 -0.08
H 4.09 -2.92 0.06
Na -2.93 -11.82 0.06
Na -2.15 -10.49 -0.07
Na -1.24 -9.06 -0.10
Na 1.35 -9.11 -0.12
Na 2.04 -10.44 -0.09
Na 2.92 -11.90 0.11

Relaxed: Na12O3 and 2 H2 (hydrogen)
Energy released: 40.4 eV, ±2%

Relaxed positions (Å):
Na (3.84, 0.09, 0.24); Na (2.62, 3.19, -0.45); Na (0.34, 0.52, -0.19); Na (-3.00, -0.05, -0.12); Na (-0.98, -2.85, -0.45); Na (2.46, -3.21, 0.35); O (0.83, -4.13, -0.75); O (0.10, -4.86, 0.31); O (-1.29, -5.03, -0.16); H (-4.33, -5.58, 1.03); H (-3.80, -5.05, 0.99); H (2.98, -5.70, 0.79); H (3.56, -5.49, 1.19); Na (-3.99, -10.29, 0.59); Na (-1.84, -9.22, -1.81); Na (-1.97, -6.92, 0.76); Na (0.08, -6.01, -1.73); Na (1.24, -9.18, -0.01); Na (3.53, -11.24, -0.80)

Heated to 2200 K, 1.5 ps at each temperature: Na11O3, 2 H2 and Na